Bond lengths and angles of CN(CBr)N=O, computed (isolated molecules, atoms numbered as in the SMILES, hydrogens last):

| bond | length (Å) |
| --- | --- |
| C1-N2 | 1.450 |
| N2-C3 | 1.411 |
| C3-Br4 | 1.973 |
| N2-N5 | 1.346 |
| N5=O6 | 1.215 |
| C1-H7 | 1.086 |
| C1-H8 | 1.089 |
| C1-H9 | 1.085 |
| C3-H10 | 1.083 |
| C3-H11 | 1.082 |

| angle | value (degrees) |
| --- | --- |
| C1-N2-C3 | 122.3 |
| C1-N2-N5 | 120.4 |
| C3-N2-N5 | 114.9 |
| N2-C3-Br4 | 112.6 |
| N2-N5-O6 | 113.9 |